## Tautomeric equilibria (computed, isolated molecules, 298.15 K, ±3 kJ/mol)

tautomer A: tautomer B; ΔH (A to B) (kJ/mol); ΔG (A to B) (kJ/mol)
CC=CC(=O)C=CCS(C)(=O)=O: C=CCC(=O)C=CCS(C)(=O)=O; 17; 16
C=CC=C(O)C=CCS(C)(=O)=O: C=CCC(=O)C=CCS(C)(=O)=O; -13; -13
NCc1cccc2c1CC(=O)C=C2: NCc1cccc2ccc(O)cc12; -36; -33
C=C(O)NCOC(=O)C(=O)C(O)OC: COC(=O)C(O)C(=O)OCNC(C)=O; -191; -190
C=C(O)NCOC(O)=C(O)C(=O)OC: COC(=O)C(O)C(=O)OCNC(C)=O; -177; -177
COC(O)=C(O)C(=O)OCN=C(C)O: COC(=O)C(O)C(=O)OCNC(C)=O; -126; -126
COC(=O)C(=O)C(O)OCNC(C)=O: COC(=O)C(O)C(=O)OCNC(C)=O; -80; -79